Enthalpies of isomers (computed, gas phase, 298.15 K)

C9H9NO3 (±0.2 kcal/mol)

isomer,enthalpy above the lowest of these (kcal/mol)
O=C(Cc1ccco1)/N=C/[C@H]1CO1,0.0
O=C(Cc1ccco1)/N=C\[C@H]1CO1,0.6

C15H22Si (±0.3 kcal/mol)

isomer,enthalpy above the lowest of these (kcal/mol)
Cc1ccc(/C=C(\C2CC2)[Si](C)(C)C)cc1,0.0
Cc1ccc(/C=C(/C2CC2)[Si](C)(C)C)cc1,0.8

C10H16N6O3SSi (±0.9 kcal/mol)

isomer,enthalpy above the lowest of these (kcal/mol)
CC(=O)Nc1nnc2c(ncn2[Si](C)(C)C)c1S(N)(=O)=O,0.0
C[Si](C)(C)c1cnc(NS(=O)(=O)c2cc(C(N)=O)[nH]n2)[nH]1,10.6

C7H10O3 (±0.2 kcal/mol)

isomer,enthalpy above the lowest of these (kcal/mol)
CC(=O)O/C(=C\O)C1CC1,0.0
CC(=O)O/C(=C/O)C1CC1,1.6